Computed positions (Å), relaxed positions (Å), forces (kcal/mol/Å, ±0.2) and work on the way back, half of force times distance (kcal/mol), a distorted molecule. Atoms in the order of the SMILES, hydrogens last

## C=C(C#CC)/C=C/N(C)C

C1: at (-1.594, 2.763, -0.067); relaxed (-1.594, 2.763, -0.067); force (-1.3, 1.6, -0.3); work (0.0)
C2: at (-1.090, 1.520, -0.205); relaxed (-1.090, 1.520, -0.205); force (0.6, 3.6, 3.1); work (0.0)
C3: at (-1.534, 0.688, -1.288); relaxed (-1.534, 0.688, -1.288); force (-0.4, 0.5, 0.2); work (0.0)
C4: at (-1.889, -0.035, -2.189); relaxed (-1.889, -0.035, -2.189); force (0.0, -0.1, -0.5); work (0.0)
C5: at (-2.328, -0.888, -3.288); relaxed (-2.328, -0.888, -3.288); force (-0.4, -0.3, 0.5); work (0.0)
C6: at (-0.089, 0.987, 0.712); relaxed (-0.089, 0.987, 0.712); force (1.0, -62.2, -36.8); work (0.0)
C7: at (0.368, -0.336, 0.504); relaxed (0.408, -0.262, 0.601); force (66.8, 163.3, 190.3); work (16.6)
N8: at (1.291, -0.880, 1.459); relaxed (1.291, -0.880, 1.459); force (-24.6, -13.8, -40.4); work (0.0)
C9: at (2.175, -1.857, 0.857); relaxed (2.175, -1.857, 0.857); force (3.3, -1.0, 4.2); work (0.0)
C10: at (1.900, -0.066, 2.484); relaxed (1.900, -0.066, 2.484); force (-8.1, 5.2, -8.2); work (0.0)
H11: at (-1.269, 3.398, 0.745); relaxed (-1.269, 3.398, 0.745); force (0.2, 0.1, 0.1); work (0.0)
H12: at (-2.328, 3.147, -0.756); relaxed (-2.328, 3.147, -0.756); force (-0.5, 0.6, -0.4); work (0.0)
H13: at (-3.388, -1.121, -3.196); relaxed (-3.388, -1.121, -3.196); force (0.2, 0.1, 0.0); work (0.0)
H14: at (-1.775, -1.826, -3.296); relaxed (-1.775, -1.826, -3.296); force (0.0, 0.1, -0.2); work (0.0)
H15: at (-2.173, -0.394, -4.245); relaxed (-2.173, -0.394, -4.245); force (0.1, 0.1, -0.3); work (0.0)
H16: at (0.230, 1.651, 1.504); relaxed (0.230, 1.651, 1.504); force (4.0, -7.0, 0.6); work (0.0)
H17: at (0.076, -0.887, -0.218); relaxed (0.076, -0.887, -0.218); force (-43.7, -87.9, -110.7); work (0.0)
H18: at (2.999, -1.390, 0.303); relaxed (2.999, -1.390, 0.303); force (0.6, -0.3, -0.2); work (0.0)
H19: at (2.596, -2.494, 1.632); relaxed (2.596, -2.494, 1.632); force (1.2, -1.4, -0.2); work (0.0)
H20: at (1.607, -2.479, 0.168); relaxed (1.607, -2.479, 0.168); force (0.6, -0.6, 0.1); work (0.0)
H21: at (1.128, 0.399, 3.093); relaxed (1.128, 0.399, 3.093); force (0.5, 0.1, 0.2); work (0.0)
H22: at (2.534, 0.725, 2.064); relaxed (2.534, 0.725, 2.064); force (0.5, 0.7, 0.1); work (0.0)
H23: at (2.510, -0.700, 3.124); relaxed (2.510, -0.700, 3.124); force (-0.6, -1.3, -1.2); work (0.0)

Sum of the work: 16.6 kcal/mol. Energy above the relaxed shape: 15.7 kcal/mol